A relaxed molecule, computed positions (Å). Atoms in no particular order

atom  x (Å)   y (Å)   z (Å)
H1    1.741   -2.105  -2.741
C2    -0.006  2.481   0.325
C3    -1.332  2.059   0.902
O4    -1.247  1.061   3.090
H5    -1.082  3.059   2.870
H6    1.263   -4.319  -2.032
C7    0.319   -2.023  0.318
H8    -0.233  -4.431  -1.109
C9    1.342   -1.704  -1.819
H10   -3.275  2.686   -0.017
H11   1.792   0.322   -2.350
C12   1.369   -0.333  -1.598
H13   0.191   3.546   0.368
H14   -0.033  -0.269  1.483
H15   1.769   2.163   -0.681
C16   0.814   -2.572  -0.865
C17   -1.216  2.061   2.422
C18   0.333   -0.652  0.541
C19   -2.390  3.074   0.511
O20   -2.286  4.246   0.775
C21   0.790   -4.057  -1.089
C22   0.899   1.678   -0.251
C23   0.847   0.220   -0.425
H24   -1.613  1.060   0.576
H25   1.315   -4.580  -0.289
H26   -0.073  -2.678  1.085

Bonds of each atom but hydrogen, with their lengths:
C2: C3 1.506, H13 1.084, C22 1.340
C3: C2 1.506, C17 1.524, C19 1.517, H24 1.088
O4: C17 1.203
C7: C16 1.395, C18 1.389, H26 1.082
C9: H1 1.082, C12 1.389, C16 1.394
C12: C9 1.389, H11 1.083, C23 1.398
C16: C7 1.395, C9 1.394, C21 1.502
C17: C3 1.524, O4 1.203, H5 1.102
C18: C7 1.389, H14 1.081, C23 1.399
C19: C3 1.517, H10 1.101, O20 1.206
O20: C19 1.206
C21: H6 1.087, H8 1.089, C16 1.502, H25 1.090
C22: C2 1.340, H15 1.085, C23 1.469
C23: C12 1.398, C18 1.399, C22 1.469

Double bonds: C2=C22, O4=C17, C19=O20
Aromatic bonds: C7:C16, C7:C18, C9:C12, C9:C16, C12:C23, C18:C23

SMILES: Cc1ccc(/C=C\C(C=O)C=O)cc1

Atoms in the order of the SMILES: C21, C16, C7, C18, C23, C22, C2, C3, C19, O20, C17, O4, C12, C9